Bonds broken and formed, computed (gas phase, 298.15 K, bond dissociation enthalpies in kJ/mol, ±2 kJ/mol)

CC(CN)CCF + hydrogen sulfide (S) → CC(S)CN + CCF; broken C-C in CC(CN)CCF 371.0, S-H in hydrogen sulfide (S) 380.5; formed C-S in CC(S)CN 316.2, C-H in CCF 430.6; ΔH 751.5 - 746.8 = 4.7 kJ/mol

CC(CN)CCS(C)(=O)=O + hydrogen sulfide (S) → NS + CC(C)CCS(C)(=O)=O; broken N-C in CC(CN)CCS(C)(=O)=O 364.7, S-H in hydrogen sulfide (S) 380.5; formed N-S in NS 278.6, C-H in CC(C)CCS(C)(=O)=O 426.3; ΔH 745.2 - 704.9 = 40.3 kJ/mol

CC(CO)CCC(F)(F)F + methane (C) → CCCC(C)CO + fluoroform (FC(F)F); broken C-C in CC(CO)CCC(F)(F)F 426.0, C-H in methane (C) 438.0; formed C-C in CCCC(C)CO 373.2, C-H in fluoroform (FC(F)F) 446.1; ΔH 864.0 - 819.3 = 44.7 kJ/mol